Geometry, calculated (isolated molecules, Å, at the energy minimum):

24
C9H11NO3
H 0.62 0.99 -0.80
H -2.12 -2.15 0.16
N -1.13 2.08 1.22
C -0.03 -2.67 0.21
O 2.82 -0.57 -0.46
H -1.79 1.22 -1.27
H 2.68 1.08 -1.72
H 4.18 0.87 -0.78
C -2.30 1.24 0.81
C 1.52 -0.91 -0.32
C -2.00 0.49 -0.49
C -1.10 -1.80 0.03
C 3.10 0.79 -0.75
O -0.69 1.93 2.34
C -0.86 -0.48 -0.33
H -2.49 0.57 1.64
H 2.70 1.45 0.02
O -0.70 2.87 0.39
H 2.11 -2.90 0.18
H -2.91 -0.04 -0.77
H -3.13 1.93 0.68
H -0.22 -3.70 0.49
C 1.27 -2.24 0.04
C 0.45 -0.04 -0.51
SMILES: COc1cccc(CC[N+](=O)[O-])c1

24
C9H11BrO2S
H 1.59 1.96 2.01
C 0.70 0.01 1.71
H 0.51 2.06 -1.65
Br 1.72 -2.86 -2.68
O -1.33 2.14 1.34
C 1.03 -1.41 -0.34
H -0.07 0.17 2.46
H 1.55 -0.47 2.19
H 2.10 -1.21 -0.29
C 1.17 1.37 1.20
C -1.20 -1.17 0.53
C -0.41 1.92 -1.09
C 0.17 -0.89 0.62
C 0.53 -2.18 -1.38
H -1.17 2.60 -1.46
H -1.87 -0.75 1.26
O 0.39 3.76 0.55
C -1.68 -1.95 -0.51
H -0.75 0.89 -1.12
H -2.74 -2.16 -0.57
S -0.14 2.42 0.58
H 1.92 1.29 0.41
C -0.83 -2.46 -1.48
H -1.20 -3.07 -2.29
SMILES: CS(=O)(=O)CCc1cccc(Br)c1

25
C10H11NO2S
C -0.67 0.92 1.33
S -1.79 -1.42 -1.32
C -1.02 -0.05 -2.12
C -0.35 -1.57 1.06
H -1.79 0.39 -2.74
H -0.86 3.05 1.48
H -0.85 -3.22 -0.26
C 1.96 1.41 0.61
N 4.43 1.84 -0.07
O -2.80 -0.92 -0.43
C -0.52 -2.18 -0.33
O -2.14 -2.37 -2.35
C -0.20 2.23 1.26
H 1.49 3.50 0.83
H -1.70 0.73 1.59
H 0.40 -2.16 -0.91
C 1.11 2.48 0.89
H -0.20 -0.41 -2.74
H -1.31 -1.60 1.57
H 2.17 -0.72 0.46
C 0.17 -0.15 1.04
C 1.49 0.10 0.68
H -0.67 0.66 -1.37
C 3.33 1.65 0.23
H 0.34 -2.20 1.62
SMILES: CS(=O)(=O)CCc1cccc(C#N)c1

28
C10H13NO3S
C 1.84 -0.55 -0.33
O -3.31 1.02 -0.45
C 1.06 0.32 0.44
H 0.50 0.12 -3.37
H 2.19 -1.32 -2.31
H -0.87 1.65 -1.99
C 0.09 1.12 -0.15
H 4.09 -1.47 -1.24
O 2.73 -1.65 1.58
C 2.84 -1.40 0.39
H -1.36 2.67 0.08
H 1.23 0.33 1.51
C -1.72 1.23 1.62
H -1.41 -1.05 -0.39
H -0.15 2.63 1.35
C 1.63 -0.62 -1.70
C 0.67 0.18 -2.30
H -2.31 1.90 2.25
C -0.10 1.05 -1.53
N 3.86 -1.90 -0.36
O -4.01 0.01 1.71
H 4.59 -2.37 0.14
H -3.02 -1.80 -0.18
H -1.89 -1.73 1.20
H -1.20 0.53 2.27
C -0.77 2.01 0.71
S -2.98 0.31 0.75
C -2.23 -1.23 0.30
SMILES: CS(=O)(=O)CCc1cccc(C(N)=O)c1